Bond dissociation enthalpies of NCCC=CC[N+](=O)[O-], computed (isolated molecules, 298.15 K, machine-learned potential, ±2 kJ/mol):

bond: radicals formed; bond dissociation enthalpy (kJ/mol)
C-H: NCCC=[C]C[N+](=O)[O-] + hydrogen atom ([H]); 461
C-H: NCC[C]=CC[N+](=O)[O-] + hydrogen atom ([H]); 452
C-C: [CH2]CN + [CH]=CC[N+](=O)[O-]; 432
C-C: [CH]=CCCN + [CH2][N+](=O)[O-]; 425
N-H: [NH]CCC=CC[N+](=O)[O-] + hydrogen atom ([H]); 423
C-H: N[CH]CC=CC[N+](=O)[O-] + hydrogen atom ([H]); 386
C-H: NC[CH]C=CC[N+](=O)[O-] + hydrogen atom ([H]); 363
C-N: amino radical ([NH2]) + [CH2]CC=CC[N+](=O)[O-]; 363
C-H: NCCC=C[CH][N+](=O)[O-] + hydrogen atom ([H]); 351
C-C: [CH2]N + [CH2]C=CC[N+](=O)[O-]; 288
C-N: [CH2]C=CCCN + O=[N+][O-]; 196